# Computed torsional energies of O=C(F)CC1CC1 (gas phase, the rest relaxed at each angle, atoms numbered as in the SMILES, hydrogens last, from a machine-learned potential, ±0.4 kJ/mol)

| O1-C2-C4-C5 angle (degrees) | relative energy (kJ/mol) |
| --- | --- |
| -150 | 4 |
| -120 | 2 |
| -90 | 3 |
| -60 | 5 |
| -30 | 2 |
| 0 | 0 |
| 30 | 2 |
| 60 | 5 |
| 90 | 3 |
| 120 | 2 |
| 150 | 4 |
| 180 | 7 |